Reaction enthalpies from bond strengths, calculated (gas phase, 298.15 K, bond dissociation enthalpies in kcal/mol, machine-learned potential, ±0.5 kcal/mol):

COc1cc[nH]c1 + C -> CC + Oc1cc[nH]c1: ΔH -6.7 kcal/mol
  broken: C-O in COc1cc[nH]c1 57.7, C-H in C 104.7
  formed: C-C in CC 90.0, O-H in Oc1cc[nH]c1 79.1